# Computed enthalpies of isomers (isolated molecules, 298.15 K)

## C8H8N6O2 (±0.3 kcal/mol)

| isomer | relative enthalpy (kcal/mol) |
| --- | --- |
| O/N=C\[C@H](Oc1c[nH]cn1)c1cnncn1 | 0.0 |
| O/N=C/[C@H](Oc1c[nH]cn1)c1cnncn1 | 0.3 |

## C17H22N4O (±0.9 kcal/mol)

| isomer | relative enthalpy (kcal/mol) |
| --- | --- |
| c1ccc2nc(NC[C@]34NCCC[C@@H]3CCCO4)ncc2c1 | 0.0 |
| CN/C(=N\O)c1ccc(NCc2cccnc2)cc1C(C)C | 44.3 |
| N[C@H](CNc1ccc2c(c1)[C@H]1NCC[C@@H]21)c1[nH]ccc1CO | 44.6 |
| CCCc1nnncc1Nc1cc2c(cc1OC)CCCC2 | 49.8 |
| CN(C)[C@]12ONC[C@H]1CC[C@@H]2Cc1cnnc2ccccc12 | 72.5 |
| C#CCc1ncnc(O[C@H]2CC[C@@H](/C=C\C3CCC3)CN2)n1 | 75.2 |

## C5H4F4O2 (±0.2 kcal/mol)

| isomer | relative enthalpy (kcal/mol) |
| --- | --- |
| O=C(/C=C(\O)F)CC(F)(F)F | 0.0 |
| O=C(/C=C(/O)F)CC(F)(F)F | 13.3 |

## C13H21FN2 (±0.7 kcal/mol)

| isomer | relative enthalpy (kcal/mol) |
| --- | --- |
| Cc1nc(N(C)C(C)C)c(F)cc1C(C)C | 0.0 |
| C[C@H](c1ccccc1)[C@@](F)(NN)C(C)(C)C | 13.6 |